Calculated bond strengths (isolated molecules, 298.15 K, ±0.5 kcal/mol)

**C=CC1CCSC(C)C1**

bond,radicals formed,bond dissociation enthalpy (kcal/mol)
C-H,C=C[C]1CCSC(C)C1 + hydrogen atom ([H]),83.7
C-C,C=CC1C[CH]SCC1 + methyl radical ([CH3]),83.8
C-H,C=CC1CCS[C](C)C1 + hydrogen atom ([H]),92.4
C-H,C=CC1C[CH]SC(C)C1 + hydrogen atom ([H]),93.2
C-H,C=CC1[CH]CSC(C)C1 + hydrogen atom ([H]),98.8
C-C,vinyl radical ([CH]=C) + CC1C[CH]CCS1,99.7
C-H,C=CC1[CH]C(C)SCC1 + hydrogen atom ([H]),100.1
C-H,[CH2]C1CC(C=C)CCS1 + hydrogen atom ([H]),101.7
C-H,C=[C]C1CCSC(C)C1 + hydrogen atom ([H]),108.0
C-H,[CH]=CC1CCSC(C)C1 + hydrogen atom ([H]),111.0

**C=CC1CCSCC1**

bond,radicals formed,bond dissociation enthalpy (kcal/mol)
C-H,C=C[C]1CCSCC1 + hydrogen atom ([H]),83.8
C-H,C=CC1C[CH]SCC1 + hydrogen atom ([H]),93.3
C-H,C=CC1[CH]CSCC1 + hydrogen atom ([H]),98.6
C-C,vinyl radical ([CH]=C) + [CH]1CCSCC1,99.8
C-H,C=[C]C1CCSCC1 + hydrogen atom ([H]),108.0
C-H,[CH]=CC1CCSCC1 + hydrogen atom ([H]),111.0

**C=CC1CN(C(C)C)C2OCCCC12O**

bond,radicals formed,bond dissociation enthalpy (kcal/mol)
C-N,C=CC1C[N]C2OCCCC12O + isopropyl radical (C[CH]C),82.3
C-C,C=CC1CN([CH]C)C2OCCCC12O + methyl radical ([CH3]),82.5
C-H,C=C[C]1CN(C(C)C)C2OCCCC12O + hydrogen atom ([H]),85.9
C-H,C=CC1CN([C](C)C)C2OCCCC12O + hydrogen atom ([H]),93.5
C-H,C=CC1CN(C(C)C)[C]2OCCCC21O + hydrogen atom ([H]),93.8
C-H,C=CC1[CH]N(C(C)C)C2OCCCC12O + hydrogen atom ([H]),94.9
C-O,C=CC1CN(C(C)C)C2OCCC[C]12 + hydroxyl radical ([OH]),98.0
C-H,C=CC1CN(C(C)C)C2OCC[CH]C12O + hydrogen atom ([H]),99.2
C-H,C=CC1CN(C(C)C)C2O[CH]CCC12O + hydrogen atom ([H]),99.6
C-C,vinyl radical ([CH]=C) + CC(C)N1C[CH]C2(O)CCCOC12,102.2
C-H,C=CC1CN(C(C)C)C2OC[CH]CC12O + hydrogen atom ([H]),102.5
C-H,[CH2]C(C)N1CC(C=C)C2(O)CCCOC12 + hydrogen atom ([H]),105.4
O-H,C=CC1CN(C(C)C)C2OCCCC12[O] + hydrogen atom ([H]),107.8
C-H,C=[C]C1CN(C(C)C)C2OCCCC12O + hydrogen atom ([H]),111.6
C-H,[CH]=CC1CN(C(C)C)C2OCCCC12O + hydrogen atom ([H]),114.9